# Geometry, calculated (isolated molecules, Å, at the energy minimum)

32
C12H12N4O2S2
H -0.9909 -1.8778 -2.9419
C -0.3800 -2.5278 -2.3121
H -2.2711 1.6753 -3.0063
H 2.2606 -0.6365 -2.1411
C -1.6877 1.2536 -2.2246
O 0.9841 -2.1410 -2.3598
C -1.0252 0.7647 -1.3451
N 3.1085 -2.7017 1.5440
H -2.4154 0.5402 2.6807
N 1.5988 -0.9431 1.6272
O -3.2991 2.3527 1.2762
C -0.9934 1.8105 1.6586
N 1.0352 3.4994 -0.7011
C 0.6437 2.6029 -0.0839
C 0.1597 1.4758 0.7086
H -1.8559 3.3405 0.2828
H -0.6964 0.1251 2.9823
S -1.4824 -0.6784 0.8549
H 0.9856 1.1097 1.3162
C 1.1956 -0.8080 -1.9932
S 2.6251 -2.5560 -0.0315
H -0.6165 2.4784 2.4408
C -1.4197 0.4763 2.2502
H 2.6070 -1.7411 3.3075
H 0.6182 -0.1228 -2.6100
C 2.4581 -1.8073 2.2403
H -0.4268 -3.5468 -2.6814
N 0.8724 -0.5303 -0.6026
H -0.7634 -2.5010 -1.2891
C -0.2789 0.2723 -0.1888
C 1.5941 -1.2136 0.3400
C -2.1439 2.5557 1.0017
SMILES: C#C[C@]1(N(COC)c2ncns2)SC[C@H](C=O)[C@@H]1C#N